## Calculated bond dissociation enthalpy by substituent (isolated molecules, 298.15 K, ±0.6 kcal/mol)

{"substituent": "ethynyl", "molecule": "C#CCPOc1ccccc1", "product": "C#C[CH]POc1ccccc1 + [H]", "bond_dissociation_enthalpy_kcal_per_mol": 86.9}
{"substituent": "phenyl", "molecule": "c1ccc(CPOc2ccccc2)cc1", "product": "[CH](POc1ccccc1)c1ccccc1 + [H]", "bond_dissociation_enthalpy_kcal_per_mol": 87.6}
{"substituent": "acetoxy", "molecule": "CC(=O)OCPOc1ccccc1", "product": "CC(=O)O[CH]POc1ccccc1 + [H]", "bond_dissociation_enthalpy_kcal_per_mol": 95.4}
{"substituent": "ethyl", "molecule": "CCCPOc1ccccc1", "product": "CC[CH]POc1ccccc1 + [H]", "bond_dissociation_enthalpy_kcal_per_mol": 95.9}
{"substituent": "2-oxopropyl", "molecule": "CC(=O)CCPOc1ccccc1", "product": "CC(=O)C[CH]POc1ccccc1 + [H]", "bond_dissociation_enthalpy_kcal_per_mol": 97.0}
{"substituent": "methylsulfonyl", "molecule": "CS(=O)(=O)CPOc1ccccc1", "product": "CS(=O)(=O)[CH]POc1ccccc1 + [H]", "bond_dissociation_enthalpy_kcal_per_mol": 98.1}
{"substituent": "H", "molecule": "CPOc1ccccc1", "product": "[CH2]POc1ccccc1 + [H]", "bond_dissociation_enthalpy_kcal_per_mol": 98.3}

{"substituent": "amino", "molecule": "CN(C)c1cc(N)n[nH]1", "product": "CN(C)C1=CC(N)=N[N]1 + [H]", "bond_dissociation_enthalpy_kcal_per_mol": 82.1}
{"substituent": "acetamido", "molecule": "CC(=O)Nc1cc(N(C)C)[nH]n1", "product": "CC(=O)NC1=N[N]C(N(C)C)=C1 + [H]", "bond_dissociation_enthalpy_kcal_per_mol": 83.0}
{"substituent": "acetoxy", "molecule": "CC(=O)Oc1cc(N(C)C)[nH]n1", "product": "CC(=O)OC1=N[N]C(N(C)C)=C1 + [H]", "bond_dissociation_enthalpy_kcal_per_mol": 84.8}
{"substituent": "vinyl", "molecule": "C=Cc1cc(N(C)C)[nH]n1", "product": "C=CC1=N[N]C(N(C)C)=C1 + [H]", "bond_dissociation_enthalpy_kcal_per_mol": 85.5}
{"substituent": "tert-butyl", "molecule": "CN(C)c1cc(C(C)(C)C)n[nH]1", "product": "CN(C)C1=CC(C(C)(C)C)=N[N]1 + [H]", "bond_dissociation_enthalpy_kcal_per_mol": 85.7}
{"substituent": "carbamoyl", "molecule": "CN(C)c1cc(C(N)=O)n[nH]1", "product": "CN(C)C1=CC(C(N)=O)=N[N]1 + [H]", "bond_dissociation_enthalpy_kcal_per_mol": 86.0}
{"substituent": "aminomethyl", "molecule": "CN(C)c1cc(CN)n[nH]1", "product": "CN(C)C1=CC(CN)=N[N]1 + [H]", "bond_dissociation_enthalpy_kcal_per_mol": 86.1}
{"substituent": "isopropyl", "molecule": "CC(C)c1cc(N(C)C)[nH]n1", "product": "CC(C)C1=N[N]C(N(C)C)=C1 + [H]", "bond_dissociation_enthalpy_kcal_per_mol": 86.1}
{"substituent": "ethyl", "molecule": "CCc1cc(N(C)C)[nH]n1", "product": "CCC1=N[N]C(N(C)C)=C1 + [H]", "bond_dissociation_enthalpy_kcal_per_mol": 86.3}
{"substituent": "cyano", "molecule": "CN(C)c1cc(C#N)n[nH]1", "product": "CN(C)C1=CC(C#N)=N[N]1 + [H]", "bond_dissociation_enthalpy_kcal_per_mol": 86.7}
{"substituent": "methoxycarbonyl", "molecule": "COC(=O)c1cc(N(C)C)[nH]n1", "product": "COC(=O)C1=N[N]C(N(C)C)=C1 + [H]", "bond_dissociation_enthalpy_kcal_per_mol": 87.1}
{"substituent": "H", "molecule": "CN(C)c1ccn[nH]1", "product": "CN(C)C1=CC=N[N]1 + [H]", "bond_dissociation_enthalpy_kcal_per_mol": 87.2}
{"substituent": "nitro", "molecule": "CN(C)c1cc([N+](=O)[O-])n[nH]1", "product": "CN(C)C1=CC([N+](=O)[O-])=N[N]1 + [H]", "bond_dissociation_enthalpy_kcal_per_mol": 87.6}

{"substituent": "dimethylamino", "molecule": "CN(C)c1ccc2ccc(C3CC3)nc2c1", "product": "CN(C)c1ccc2[c]cc(C3CC3)nc2c1 + [H]", "bond_dissociation_enthalpy_kcal_per_mol": 112.0}
{"substituent": "amino", "molecule": "Nc1ccc2ccc(C3CC3)nc2c1", "product": "Nc1ccc2[c]cc(C3CC3)nc2c1 + [H]", "bond_dissociation_enthalpy_kcal_per_mol": 112.1}
{"substituent": "cyclopropyl", "molecule": "c1cc2ccc(C3CC3)nc2cc1C1CC1", "product": "[c]1cc(C2CC2)nc2cc(C3CC3)ccc12 + [H]", "bond_dissociation_enthalpy_kcal_per_mol": 112.2}
{"substituent": "isopropyl", "molecule": "CC(C)c1ccc2ccc(C3CC3)nc2c1", "product": "CC(C)c1ccc2[c]cc(C3CC3)nc2c1 + [H]", "bond_dissociation_enthalpy_kcal_per_mol": 112.2}
{"substituent": "methyl", "molecule": "Cc1ccc2ccc(C3CC3)nc2c1", "product": "Cc1ccc2[c]cc(C3CC3)nc2c1 + [H]", "bond_dissociation_enthalpy_kcal_per_mol": 112.2}
{"substituent": "ethyl", "molecule": "CCc1ccc2ccc(C3CC3)nc2c1", "product": "CCc1ccc2[c]cc(C3CC3)nc2c1 + [H]", "bond_dissociation_enthalpy_kcal_per_mol": 112.2}
{"substituent": "tert-butyl", "molecule": "CC(C)(C)c1ccc2ccc(C3CC3)nc2c1", "product": "CC(C)(C)c1ccc2[c]cc(C3CC3)nc2c1 + [H]", "bond_dissociation_enthalpy_kcal_per_mol": 112.2}
{"substituent": "aminomethyl", "molecule": "NCc1ccc2ccc(C3CC3)nc2c1", "product": "NCc1ccc2[c]cc(C3CC3)nc2c1 + [H]", "bond_dissociation_enthalpy_kcal_per_mol": 112.2}
{"substituent": "methoxy", "molecule": "COc1ccc2ccc(C3CC3)nc2c1", "product": "COc1ccc2[c]cc(C3CC3)nc2c1 + [H]", "bond_dissociation_enthalpy_kcal_per_mol": 112.2}
{"substituent": "H", "molecule": "c1ccc2nc(C3CC3)ccc2c1", "product": "[c]1cc(C2CC2)nc2ccccc12 + [H]", "bond_dissociation_enthalpy_kcal_per_mol": 112.2}
{"substituent": "hydroxy", "molecule": "Oc1ccc2ccc(C3CC3)nc2c1", "product": "Oc1ccc2[c]cc(C3CC3)nc2c1 + [H]", "bond_dissociation_enthalpy_kcal_per_mol": 112.3}
{"substituent": "methylthio", "molecule": "CSc1ccc2ccc(C3CC3)nc2c1", "product": "CSc1ccc2[c]cc(C3CC3)nc2c1 + [H]", "bond_dissociation_enthalpy_kcal_per_mol": 112.3}
{"substituent": "vinyl", "molecule": "C=Cc1ccc2ccc(C3CC3)nc2c1", "product": "C=Cc1ccc2[c]cc(C3CC3)nc2c1 + [H]", "bond_dissociation_enthalpy_kcal_per_mol": 112.3}
{"substituent": "hydroxymethyl", "molecule": "OCc1ccc2ccc(C3CC3)nc2c1", "product": "OCc1ccc2[c]cc(C3CC3)nc2c1 + [H]", "bond_dissociation_enthalpy_kcal_per_mol": 112.3}
{"substituent": "acetamido", "molecule": "CC(=O)Nc1ccc2ccc(C3CC3)nc2c1", "product": "CC(=O)Nc1ccc2[c]cc(C3CC3)nc2c1 + [H]", "bond_dissociation_enthalpy_kcal_per_mol": 112.3}
{"substituent": "mercapto", "molecule": "Sc1ccc2ccc(C3CC3)nc2c1", "product": "Sc1ccc2[c]cc(C3CC3)nc2c1 + [H]", "bond_dissociation_enthalpy_kcal_per_mol": 112.3}
{"substituent": "fluoro", "molecule": "Fc1ccc2ccc(C3CC3)nc2c1", "product": "Fc1ccc2[c]cc(C3CC3)nc2c1 + [H]", "bond_dissociation_enthalpy_kcal_per_mol": 112.4}
{"substituent": "ethynyl", "molecule": "C#Cc1ccc2ccc(C3CC3)nc2c1", "product": "C#Cc1ccc2[c]cc(C3CC3)nc2c1 + [H]", "bond_dissociation_enthalpy_kcal_per_mol": 112.4}
{"substituent": "acetoxy", "molecule": "CC(=O)Oc1ccc2ccc(C3CC3)nc2c1", "product": "CC(=O)Oc1ccc2[c]cc(C3CC3)nc2c1 + [H]", "bond_dissociation_enthalpy_kcal_per_mol": 112.4}
{"substituent": "methoxycarbonyl", "molecule": "COC(=O)c1ccc2ccc(C3CC3)nc2c1", "product": "COC(=O)c1ccc2[c]cc(C3CC3)nc2c1 + [H]", "bond_dissociation_enthalpy_kcal_per_mol": 112.4}
{"substituent": "chloro", "molecule": "Clc1ccc2ccc(C3CC3)nc2c1", "product": "Clc1ccc2[c]cc(C3CC3)nc2c1 + [H]", "bond_dissociation_enthalpy_kcal_per_mol": 112.4}
{"substituent": "bromo", "molecule": "Brc1ccc2ccc(C3CC3)nc2c1", "product": "Brc1ccc2[c]cc(C3CC3)nc2c1 + [H]", "bond_dissociation_enthalpy_kcal_per_mol": 112.5}
{"substituent": "carbamoyl", "molecule": "NC(=O)c1ccc2ccc(C3CC3)nc2c1", "product": "NC(=O)c1ccc2[c]cc(C3CC3)nc2c1 + [H]", "bond_dissociation_enthalpy_kcal_per_mol": 112.5}
{"substituent": "carboxy", "molecule": "O=C(O)c1ccc2ccc(C3CC3)nc2c1", "product": "O=C(O)c1ccc2[c]cc(C3CC3)nc2c1 + [H]", "bond_dissociation_enthalpy_kcal_per_mol": 112.5}
{"substituent": "acetyl", "molecule": "CC(=O)c1ccc2ccc(C3CC3)nc2c1", "product": "CC(=O)c1ccc2[c]cc(C3CC3)nc2c1 + [H]", "bond_dissociation_enthalpy_kcal_per_mol": 112.5}
{"substituent": "formyl", "molecule": "O=Cc1ccc2ccc(C3CC3)nc2c1", "product": "O=Cc1ccc2[c]cc(C3CC3)nc2c1 + [H]", "bond_dissociation_enthalpy_kcal_per_mol": 112.6}
{"substituent": "trifluoromethyl", "molecule": "FC(F)(F)c1ccc2ccc(C3CC3)nc2c1", "product": "FC(F)(F)c1ccc2[c]cc(C3CC3)nc2c1 + [H]", "bond_dissociation_enthalpy_kcal_per_mol": 112.6}
{"substituent": "methylsulfonyl", "molecule": "CS(=O)(=O)c1ccc2ccc(C3CC3)nc2c1", "product": "CS(=O)(=O)c1ccc2[c]cc(C3CC3)nc2c1 + [H]", "bond_dissociation_enthalpy_kcal_per_mol": 112.6}
{"substituent": "cyano", "molecule": "N#Cc1ccc2ccc(C3CC3)nc2c1", "product": "N#Cc1ccc2[c]cc(C3CC3)nc2c1 + [H]", "bond_dissociation_enthalpy_kcal_per_mol": 112.7}
{"substituent": "nitro", "molecule": "O=[N+]([O-])c1ccc2ccc(C3CC3)nc2c1", "product": "O=[N+]([O-])c1ccc2[c]cc(C3CC3)nc2c1 + [H]", "bond_dissociation_enthalpy_kcal_per_mol": 112.7}